Calculated bond strengths (isolated molecules, 298.15 K, some bonds left out, machine-learned potential, ±0.5 kcal/mol):

**ON=Cc1c[nH]nn1**

bond	radicals formed	bond dissociation enthalpy (kcal/mol)
N-O	[OH] + [N]=Cc1c[nH]nn1	64.5
O-H	[O]N=Cc1c[nH]nn1 + [H]	84.1
N-H	ON=CC1=C[N]N=N1 + [H]	102.8
C-C	[CH]=NO + [c]1c[nH]nn1	120.9
C-H	ON=Cc1[c][nH]nn1 + [H]	122.3

**COC(C)C(=O)O**

bond	radicals formed	bond dissociation enthalpy (kcal/mol)
C-O	C[O] + C[CH]C(=O)O	77.6
C-C	CO[CH]C(=O)O + [CH3]	79.0
C-O	[CH3] + CC([O])C(=O)O	84.5
C-H	CO[C](C)C(=O)O + [H]	86.0
C-C	C[CH]OC + O=[C]O	86.2
C-H	[CH2]OC(C)C(=O)O + [H]	97.4
C-H	[CH2]C(OC)C(=O)O + [H]	103.1
C-O	COC(C)[C]=O + [OH]	107.7

**CC(=O)NC1COCO1**

bond	radicals formed	bond dissociation enthalpy (kcal/mol)
C-C	[CH3] + O=[C]NC1COCO1	89.0
C-H	CC(=O)NC1CO[CH]O1 + [H]	94.6
C-H	CC(=O)N[C]1COCO1 + [H]	94.7
C-N	CC([NH])=O + [CH]1COCO1	95.8
C-H	CC(=O)NC1[CH]OCO1 + [H]	96.1
C-N	C[C]=O + [NH]C1COCO1	96.1
C-H	[CH2]C(=O)NC1COCO1 + [H]	98.5
N-H	CC(=O)[N]C1COCO1 + [H]	108.3